Geometry (computed, isolated molecules, Å, at the energy minimum)

CN[C@@H]1OCN[C@H](OCc2cnon2)[C@@H]1S(C)(=O)=O, C9H16N4O5S

35
CN[C@@H]1OCN[C@H](OCc2cnon2)[C@@H]1S(C)(=O)=O C9H16N4O5S
C -1.005 1.853 2.591
N -0.899 1.187 1.301
C -1.803 0.097 1.135
O -1.720 -0.930 2.141
C -0.482 -1.615 2.098
N -0.243 -2.316 0.859
C -0.383 -1.461 -0.303
O 0.726 -0.591 -0.404
C 1.951 -1.282 -0.618
C 2.947 -0.270 -1.057
C 3.033 0.450 -2.279
N 4.048 1.261 -2.224
O 4.606 1.066 -0.988
N 3.917 0.124 -0.281
C -1.643 -0.601 -0.218
S -1.958 0.391 -1.677
C -0.856 1.765 -1.734
O -1.642 -0.466 -2.788
O -3.289 0.903 -1.521
H -2.024 2.217 2.716
H -0.335 2.709 2.605
H -0.772 1.204 3.439
H 0.051 0.919 1.084
H -2.820 0.475 1.231
H -0.499 -2.329 2.915
H 0.340 -0.913 2.258
H -0.856 -3.115 0.773
H -0.437 -2.091 -1.194
H 2.290 -1.773 0.292
H 1.811 -2.040 -1.394
H 2.411 0.396 -3.155
H -2.486 -1.293 -0.303
H 0.167 1.406 -1.704
H -1.079 2.236 -2.690
H -1.069 2.425 -0.901

Rotational constants (GHz): 0.472, 0.252, 0.214

CN[C@@H]1OCN[C@H](OCc2cnon2)[C@H]1S(C)(=O)=O, C9H16N4O5S

35
CN[C@@H]1OCN[C@H](OCc2cnon2)[C@H]1S(C)(=O)=O C9H16N4O5S
C 1.800 4.118 0.339
N 1.797 2.671 0.520
C 0.509 2.094 0.295
O -0.325 2.567 1.338
C -1.640 2.056 1.253
N -1.680 0.625 1.417
C -0.864 -0.004 0.402
O -0.777 -1.383 0.629
C -1.992 -2.085 0.374
C -1.664 -3.298 -0.424
C -1.008 -3.395 -1.683
N -0.917 -4.650 -2.012
O -1.504 -5.346 -0.988
N -1.953 -4.500 -0.014
C 0.562 0.552 0.354
S 1.426 -0.158 -1.066
C 2.118 -1.659 -0.454
O 2.522 0.700 -1.427
O 0.443 -0.475 -2.067
H 1.224 4.588 1.131
H 1.382 4.428 -0.627
H 2.825 4.473 0.402
H 2.450 2.242 -0.122
H 0.053 2.403 -0.666
H -2.204 2.537 2.045
H -2.081 2.305 0.283
H -1.309 0.384 2.330
H -1.336 0.193 -0.567
H -2.468 -2.375 1.308
H -2.680 -1.443 -0.178
H -0.612 -2.611 -2.307
H 1.119 0.267 1.249
H 2.841 -1.416 0.320
H 2.618 -2.110 -1.309
H 1.324 -2.295 -0.078

Rotational constants (GHz): 0.690, 0.214, 0.174

CN[C@@H]1OOCC[C@@H](B(O)O)[C@@H]1[C@@H](C)CC(=O)OC, C11H22BNO6

41
CN[C@@H]1OOCC[C@@H](B(O)O)[C@@H]1[C@@H](C)CC(=O)OC C11H22BNO6
C -3.213 0.335 2.398
N -1.922 -0.023 1.823
C -1.463 0.905 0.847
O -2.362 0.944 -0.297
O -2.728 2.327 -0.524
C -1.776 2.854 -1.426
C -0.348 2.885 -0.902
C 0.362 1.510 -0.829
B 1.908 1.831 -0.878
O 2.561 2.131 0.279
O 2.627 1.914 -2.041
C -0.027 0.636 0.383
C 0.251 -0.862 0.150
C -0.607 -1.502 -0.942
C 1.738 -1.108 -0.135
C 2.064 -2.575 -0.210
O 2.482 -3.149 -1.183
O 1.820 -3.193 0.959
C 2.094 -4.598 0.953
H -3.106 1.267 2.952
H -3.996 0.469 1.647
H -3.517 -0.440 3.098
H -1.950 -0.959 1.446
H -1.523 1.901 1.285
H -2.138 3.869 -1.599
H -1.820 2.299 -2.368
H 0.205 3.528 -1.596
H -0.315 3.390 0.066
H 0.076 0.978 -1.744
H 3.476 2.372 0.119
H 2.124 1.673 -2.818
H 0.598 0.937 1.229
H 0.040 -1.365 1.095
H -0.435 -2.578 -0.977
H -0.362 -1.106 -1.927
H -1.670 -1.332 -0.780
H 2.343 -0.658 0.654
H 2.037 -0.683 -1.092
H 1.475 -5.100 0.213
H 1.858 -4.946 1.952
H 3.140 -4.778 0.719

Rotational constants (GHz): 0.460, 0.261, 0.193

CN[C@@H]1OOCC[C@@H](B(O)O)[C@H]1[C@H](C)CC(=O)OC, C11H22BNO6

41
CN[C@@H]1OOCC[C@@H](B(O)O)[C@H]1[C@H](C)CC(=O)OC C11H22BNO6
C -2.680 -0.170 -1.646
N -1.680 -0.268 -0.593
C -0.343 -0.041 -1.025
O 0.057 -0.881 -2.128
O -0.027 -2.256 -1.660
C 1.317 -2.721 -1.607
C 2.101 -2.139 -0.447
C 2.032 -0.606 -0.332
B 2.574 0.113 -1.630
O 3.492 -0.561 -2.393
O 2.192 1.401 -1.904
C 0.643 -0.134 0.148
C 0.725 1.196 0.932
C 1.464 1.026 2.261
C -0.630 1.869 1.171
C -1.649 1.044 1.910
O -1.446 0.032 2.534
O -2.863 1.620 1.834
C -3.897 0.903 2.508
H -3.665 -0.342 -1.218
H -2.517 -0.874 -2.465
H -2.665 0.841 -2.056
H -1.731 -1.164 -0.126
H -0.280 0.940 -1.504
H 1.798 -2.508 -2.562
H 1.211 -3.802 -1.501
H 1.732 -2.574 0.485
H 3.140 -2.452 -0.564
H 2.745 -0.345 0.457
H 3.832 -0.074 -3.145
H 2.575 1.773 -2.699
H 0.253 -0.888 0.838
H 1.292 1.895 0.314
H 2.494 0.704 2.119
H 1.496 1.977 2.795
H 0.956 0.300 2.892
H -1.096 2.190 0.241
H -0.473 2.776 1.761
H -4.800 1.487 2.365
H -4.010 -0.089 2.077
H -3.668 0.805 3.566

Rotational constants (GHz): 0.617, 0.263, 0.230

CN[C@@H]1Oc2snc(O)c2[C@@H]1CCO, C8H12N2O3S

26
CN[C@@H]1Oc2snc(O)c2[C@@H]1CCO C8H12N2O3S
C -3.311 -0.289 0.811
N -2.173 -0.177 -0.091
C -0.994 -0.757 0.354
O -0.438 -0.060 1.622
C 0.877 -0.295 1.532
S 2.160 -0.098 2.647
N 3.315 -0.571 1.539
C 2.743 -0.862 0.394
O 3.479 -1.257 -0.662
C 1.338 -0.739 0.330
C 0.196 -0.779 -0.641
C 0.236 0.353 -1.677
C 0.532 1.743 -1.136
O -0.481 2.242 -0.268
H -3.155 0.225 1.761
H -3.503 -1.341 1.015
H -4.189 0.127 0.325
H -2.019 0.774 -0.403
H -1.186 -1.765 0.722
H 4.399 -1.265 -0.373
H 0.135 -1.725 -1.178
H -0.708 0.365 -2.226
H 1.021 0.107 -2.397
H 0.580 2.442 -1.968
H 1.501 1.758 -0.632
H -0.359 1.844 0.600

Rotational constants (GHz): 0.969, 0.485, 0.415

CN[C@@H]1Oc2snc(O)c2[C@H]1CCO, C8H12N2O3S

26
CN[C@@H]1Oc2snc(O)c2[C@H]1CCO C8H12N2O3S
C 2.479 0.417 -2.119
N 1.174 0.680 -1.516
C 0.791 -0.245 -0.520
O 0.691 -1.634 -1.073
C -0.383 -2.156 -0.466
S -1.026 -3.739 -0.431
N -2.317 -3.288 0.527
C -2.246 -2.005 0.795
O -3.187 -1.408 1.552
C -1.148 -1.299 0.259
C -0.575 0.080 0.143
C -0.452 0.850 1.457
C -0.011 2.295 1.286
O 1.314 2.429 0.807
H 3.238 0.464 -1.339
H 2.532 -0.560 -2.601
H 2.695 1.191 -2.850
H 0.452 0.756 -2.220
H 1.579 -0.307 0.231
H -3.821 -2.090 1.798
H -1.170 0.681 -0.558
H -1.429 0.840 1.945
H 0.246 0.330 2.117
H -0.038 2.796 2.252
H -0.715 2.817 0.627
H 1.328 2.104 -0.104

Rotational constants (GHz): 0.962, 0.449, 0.318